Isomers, calculated (isolated molecules, 298.15 K)

C6H10BFN2O2S (±0.2 kcal/mol):

{"isomer": "N#C[C@]1(F)CC[C@@H](S)[C@@H](B(O)O)N1", "delta_h_relative_to_the_lowest_isomer_listed_kcal_per_mol": 4.9}
{"isomer": "N#C[C@]1(F)CC[C@H](S)[C@H](B(O)O)N1", "delta_h_relative_to_the_lowest_isomer_listed_kcal_per_mol": 0.0}
{"isomer": "N#C[C@]1(F)CC[C@H](S)[C@@H](B(O)O)N1", "delta_h_relative_to_the_lowest_isomer_listed_kcal_per_mol": 4.4}
{"isomer": "N#C[C@]1(F)CC[C@@H](S)[C@H](B(O)O)N1", "delta_h_relative_to_the_lowest_isomer_listed_kcal_per_mol": 5.0}

C9H9F2NO (±0.2 kcal/mol):

{"isomer": "FC(F)CO/C=C\\c1ccncc1", "delta_h_relative_to_the_lowest_isomer_listed_kcal_per_mol": 0.4}
{"isomer": "FC(F)CO/C=C/c1ccncc1", "delta_h_relative_to_the_lowest_isomer_listed_kcal_per_mol": 0.0}

C12H13N3O2S2 (±0.3 kcal/mol):

{"isomer": "CSc1cc[nH]c1/N=C/c1cnccc1S(C)(=O)=O", "delta_h_relative_to_the_lowest_isomer_listed_kcal_per_mol": 0.0}
{"isomer": "CSc1cc[nH]c1/N=C\\c1cnccc1S(C)(=O)=O", "delta_h_relative_to_the_lowest_isomer_listed_kcal_per_mol": 5.9}

C7H8N2O2 (±0.5 kcal/mol):

{"isomer": "OCCC#Cc1c[nH]c(O)n1", "delta_h_relative_to_the_lowest_isomer_listed_kcal_per_mol": 19.1}
{"isomer": "Oc1nncc2c1[C@H](O)CC2", "delta_h_relative_to_the_lowest_isomer_listed_kcal_per_mol": 0.0}
{"isomer": "COc1cnnc(C(C)=O)c1", "delta_h_relative_to_the_lowest_isomer_listed_kcal_per_mol": 15.0}
{"isomer": "C=CC(O)(C=C)c1cnon1", "delta_h_relative_to_the_lowest_isomer_listed_kcal_per_mol": 67.1}
{"isomer": "C#CCOc1cc(NN)co1", "delta_h_relative_to_the_lowest_isomer_listed_kcal_per_mol": 78.2}
{"isomer": "Cc1nc2c(o1)C[C@H]2C(N)=O", "delta_h_relative_to_the_lowest_isomer_listed_kcal_per_mol": 18.3}

C11H16ClNO (±0.6 kcal/mol):

{"isomer": "CN(C)CC[C@H](Cl)Oc1ccccc1", "delta_h_relative_to_the_lowest_isomer_listed_kcal_per_mol": 9.2}
{"isomer": "CN(C)[C@H](Cl)CCOc1ccccc1", "delta_h_relative_to_the_lowest_isomer_listed_kcal_per_mol": 6.9}
{"isomer": "COc1ccc(C[C@H](CN)CCl)cc1", "delta_h_relative_to_the_lowest_isomer_listed_kcal_per_mol": 1.5}
{"isomer": "COc1ccc(CC[C@H](Cl)CN)cc1", "delta_h_relative_to_the_lowest_isomer_listed_kcal_per_mol": 0.0}
{"isomer": "COc1ccc([C@H](Cl)CCCN)cc1", "delta_h_relative_to_the_lowest_isomer_listed_kcal_per_mol": 2.8}

C5H5N5O2 (±0.2 kcal/mol):

{"isomer": "NC(=O)c1nncnc1/C=N\\O", "delta_h_relative_to_the_lowest_isomer_listed_kcal_per_mol": 0.9}
{"isomer": "NC(=O)c1nncnc1/C=N/O", "delta_h_relative_to_the_lowest_isomer_listed_kcal_per_mol": 0.0}